# Binding of pairs of molecules, computed (gas phase, best geometry found, against the relaxed molecules far apart, from a machine-learned potential, ±0.004 eV)

pair: interaction energy (eV)
- C#CCC[SiH3] with C=C (ethylene): -0.111
- C/C=C/N(C)C with CF (fluoromethane): -0.146
- CCC=C=CCl with Clc1ccccc1 (chlorobenzene): -0.216
- COCC#[N+][O-] with CC(=O)O (acetic acid): -0.247